Enthalpies of homolysis, calculated (gas phase, 298.15 K, some bonds left out, ±0.02 eV)

**CCC(C)CN**

bond: radicals formed; enthalpy of homolysis (eV)
C-H: [CH2]C(CC)CN + [H]; 4.387
C-H: [CH2]CC(C)CN + [H]; 4.379
N-H: CCC(C)C[NH] + [H]; 4.293
C-H: C[CH]C(C)CN + [H]; 4.273
C-H: CC[C](C)CN + [H]; 4.208
C-H: CCC(C)[CH]N + [H]; 3.984
C-C: [CH3] + [CH2]C(C)CN; 3.853
C-C: CC[CH]CN + [CH3]; 3.825
C-C: [CH2]C + C[CH]CN; 3.777
C-N: [CH2]C(C)CC + [NH2]; 3.703
C-C: C[CH]CC + [CH2]N; 3.472

**CN(C)C=NC(=O)Cc1ccncc1**

C-H: CN(C)C=NC(=O)Cc1[c]cncc1 + [H]; 4.921
C-H: CN(C)C=NC(=O)Cc1c[c]ncc1 + [H]; 4.649
C-H: CN(C)[C]=NC(=O)Cc1ccncc1 + [H]; 4.475
C-N: C[N]C + [CH]=NC(=O)Cc1ccncc1; 4.356
C-C: [CH2]C(=O)N=CN(C)C + [c]1ccncc1; 4.234
C-H: [CH2]N(C)C=NC(=O)Cc1ccncc1 + [H]; 4.034
C-N: CN(C)C=[N] + O=[C]Cc1ccncc1; 3.883
C-N: [CH3] + C[N]C=NC(=O)Cc1ccncc1; 3.801
C-H: CN(C)C=NC(=O)[CH]c1ccncc1 + [H]; 3.687
C-C: CN(C)C=N[C]=O + [CH2]c1ccncc1; 3.190

**N#CCCCC(N)=O**

C-C: [C]#N + [CH2]CCC(N)=O; 5.332
N-H: N#CCCCC([NH])=O + [H]; 4.935
C-H: N#CC[CH]CC(N)=O + [H]; 4.391
C-N: N#CCCC[C]=O + [NH2]; 4.345
C-H: N#CCC[CH]C(N)=O + [H]; 4.144
C-H: N#C[CH]CCC(N)=O + [H]; 4.074
C-C: [CH2]CC#N + [CH2]C(N)=O; 3.872
C-C: [CH2]CCC#N + N[C]=O; 3.866
C-C: [CH2]C#N + [CH2]CC(N)=O; 3.692

**NC(=O)CC(=O)c1cccc(C(F)(F)F)c1**

C-F: NC(=O)CC(=O)c1cccc([C](F)F)c1 + [F]; 5.166
C-H: NC(=O)CC(=O)c1cc[c]c(C(F)(F)F)c1 + [H]; 4.954
N-H: [NH]C(=O)CC(=O)c1cccc(C(F)(F)F)c1 + [H]; 4.950
C-H: NC(=O)CC(=O)c1[c]c(C(F)(F)F)ccc1 + [H]; 4.932
C-H: NC(=O)CC(=O)c1c[c]cc(C(F)(F)F)c1 + [H]; 4.931
C-H: NC(=O)CC(=O)c1[c]ccc(C(F)(F)F)c1 + [H]; 4.890
C-C: NC(=O)CC(=O)c1c[c]ccc1 + F[C](F)F; 4.758
C-N: [NH2] + O=[C]CC(=O)c1cccc(C(F)(F)F)c1; 4.397
C-C: NC(=O)C[C]=O + FC(F)(F)c1c[c]ccc1; 4.294
C-H: NC(=O)[CH]C(=O)c1cccc(C(F)(F)F)c1 + [H]; 3.969
C-C: N[C]=O + [CH2]C(=O)c1cccc(C(F)(F)F)c1; 3.559
C-C: [CH2]C(N)=O + O=[C]c1cccc(C(F)(F)F)c1; 3.556

**COC(=O)C=CCN**

C-H: COC(=O)[C]=CCN + [H]; 4.884
C-H: COC(=O)C=[C]CN + [H]; 4.707
C-C: CO[C]=O + [CH]=CCN; 4.629
N-H: COC(=O)C=CC[NH] + [H]; 4.380
C-O: C[O] + NCC=C[C]=O; 4.324
C-H: [CH2]OC(=O)C=CCN + [H]; 4.291
C-C: [CH]=CC(=O)OC + [CH2]N; 4.162
C-O: [CH3] + NCC=CC([O])=O; 3.792
C-H: COC(=O)C=C[CH]N + [H]; 3.195
C-N: [CH2]C=CC(=O)OC + [NH2]; 3.009

**CC(C)c1ccc2ccc(C(C)(C)C)cc2n1**

C-H: CC(C)c1ccc2ccc(C(C)(C)C)[c]c2n1 + [H]; 4.923
C-H: CC(C)c1[c]cc2ccc(C(C)(C)C)cc2n1 + [H]; 4.878
C-H: CC(C)c1ccc2[c]cc(C(C)(C)C)cc2n1 + [H]; 4.871
C-H: CC(C)c1c[c]c2ccc(C(C)(C)C)cc2n1 + [H]; 4.859
C-H: CC(C)c1ccc2c[c]c(C(C)(C)C)cc2n1 + [H]; 4.832
C-H: [CH2]C(C)(C)c1ccc2ccc(C(C)C)nc2c1 + [H]; 4.442
C-C: CC(C)c1ccc2cc[c]cc2n1 + C[C](C)C; 4.288
C-C: C[CH]C + CC(C)(C)c1ccc2cc[c]nc2c1; 4.192
C-H: C[C](C)c1ccc2ccc(C(C)(C)C)cc2n1 + [H]; 3.724
C-C: [CH3] + C[CH]c1ccc2ccc(C(C)(C)C)cc2n1; 3.306
C-C: C[C](C)c1ccc2ccc(C(C)C)nc2c1 + [CH3]; 3.286

**O=[N+]([O-])c1nccc(Br)n1**

C-H: O=[N+]([O-])c1nc[c]c(Br)n1 + [H]; 5.063
C-H: O=[N+]([O-])c1n[c]cc(Br)n1 + [H]; 4.727
C-Br: O=[N+]([O-])c1n[c]ccn1 + [Br]; 3.327
C-N: O=[N+][O-] + Brc1ccn[c]n1; 2.714